Calculated vibrations (gas phase, harmonic)

O=C(O)c1cccc(S(=O)(=O)NCCl)c1, C8H8ClNO4S:

Harmonic vibrations (cm^-1): 16, 44, 54, 66, 115, 125, 166, 232, 243, 251, 298, 348, 379, 411, 420, 464, 495, 520, 530, 569, 601, 611, 641, 691, 695, 714, 767, 804, 836, 857, 941, 970, 998, 1016, 1017, 1098, 1110, 1140, 1148, 1184, 1198, 1228, 1245, 1313, 1332, 1343, 1395, 1409, 1453, 1465, 1496, 1516, 1629, 1648, 1804, 3124, 3198, 3200, 3214, 3220, 3221, 3589, 3778
Zero-point energy: 102.4 kcal/mol
Entropy at 298.15 K (vibrations below 60 cm^-1 counted as 60): 500.3 J/(mol K)
Rotational constants (GHz): 0.735, 0.318, 0.290

O=CCNS(=O)(=O)c1cccc(Br)c1, C8H8BrNO3S:

Harmonic vibrations (cm^-1): 22, 33, 64, 98, 119, 162, 176, 225, 237, 252, 296, 332, 344, 400, 435, 469, 496, 567, 584, 640, 668, 693, 711, 724, 792, 804, 896, 911, 919, 940, 1001, 1013, 1093, 1095, 1109, 1135, 1158, 1184, 1209, 1253, 1295, 1330, 1347, 1403, 1409, 1440, 1463, 1486, 1497, 1618, 1624, 1784, 2960, 3037, 3096, 3197, 3212, 3215, 3219, 3531
Zero-point energy: 97.8 kcal/mol
Entropy at 298.15 K (vibrations below 60 cm^-1 counted as 60): 491.4 J/(mol K)
Rotational constants (GHz): 0.795, 0.268, 0.258

O=CCNS(=O)(=O)c1cccc(C(=O)O)c1, C9H9NO5S:

Harmonic vibrations (cm^-1): 14, 27, 41, 52, 115, 123, 158, 172, 212, 232, 236, 294, 329, 355, 393, 418, 431, 460, 514, 524, 586, 592, 616, 641, 689, 698, 723, 747, 770, 836, 849, 921, 950, 966, 968, 1016, 1016, 1097, 1098, 1111, 1144, 1179, 1185, 1189, 1225, 1258, 1310, 1315, 1342, 1394, 1396, 1408, 1440, 1457, 1495, 1515, 1631, 1647, 1785, 1803, 2978, 3022, 3058, 3199, 3211, 3219, 3230, 3534, 3777
Zero-point energy: 113.4 kcal/mol
Entropy at 298.15 K (vibrations below 60 cm^-1 counted as 60): 517.2 J/(mol K)
Rotational constants (GHz): 0.824, 0.262, 0.239